**Computed geometry and vibrations (isolated molecules, Å, at the energy minimum)**

**C#CN1[C@@H](O)NC[C@H]2NCC[C@@]21N(C)C, C10H18N4O**

33
C#CN1[C@@H](O)NC[C@H]2NCC[C@@]21N(C)C C10H18N4O
C -1.41 -1.19 1.78
N 2.12 -0.91 1.39
C -0.20 0.21 0.19
O 0.89 -2.64 0.29
H 2.89 -1.57 1.37
H 0.75 -2.12 -0.52
H -1.66 -1.90 -0.48
N -0.25 -0.78 1.26
H -0.55 3.39 0.58
H 0.81 -2.25 2.25
C -2.46 -1.53 2.28
H -2.11 1.16 -0.33
H -2.30 -0.59 -1.49
H 1.59 2.91 -0.02
H -3.38 -1.83 2.72
H -1.56 1.44 1.31
H 1.01 1.23 1.55
H 3.21 0.65 0.55
C -1.44 -1.25 -1.32
H -0.83 3.00 -1.11
N -0.19 -0.52 -1.11
H -0.70 1.04 -2.48
H 1.03 0.78 -2.24
C 2.29 0.10 0.34
C 0.07 0.28 -2.30
C 0.90 -1.68 1.33
H 2.36 -0.31 -0.67
C 1.09 1.00 0.48
C -1.23 1.35 0.28
H 0.08 -0.40 -3.16
N 0.96 2.19 -0.34
C -0.45 2.61 -0.17
H -1.32 -1.87 -2.21

Frequencies (harmonic, cm-1): 77, 81, 92, 121, 134, 182, 226, 238, 250, 268, 295, 316, 336, 369, 384, 401, 444, 453, 472, 485, 509, 560, 586, 598, 619, 676, 690, 725, 734, 773, 834, 863, 927, 938, 960, 983, 993, 1038, 1042, 1069, 1079, 1101, 1108, 1121, 1147, 1168, 1192, 1200, 1207, 1233, 1248, 1253, 1257, 1276, 1292, 1308, 1318, 1337, 1363, 1396, 1411, 1439, 1450, 1454, 1467, 1484, 1489, 1495, 1502, 1505, 1516, 1519, 1526, 1537, 2188, 2967, 2976, 2987, 3017, 3030, 3079, 3085, 3086, 3087, 3091, 3124, 3135, 3165, 3185, 3473, 3541, 3548, 3580
Zero-point energy: 180.8 kcal/mol
Entropy at 298.15 K (vibrations below 60 cm^-1 counted as 60): 486.6 J/(mol K)
Rotational constants (GHz): 0.805, 0.638, 0.554

**C#CN1[C@@H](O)NC[C@H]2NCC[C@]21N(C)C, C10H18N4O**

33
C#CN1[C@@H](O)NC[C@H]2NCC[C@]21N(C)C C10H18N4O
H -3.01 -1.54 2.80
H 0.72 0.22 2.77
C 1.21 0.85 2.02
C 0.04 0.21 -0.03
O -0.96 -2.68 -1.01
H 0.48 -1.19 -2.49
N -0.16 -1.11 0.62
C -0.40 1.62 -1.93
H -0.43 2.76 2.16
C -0.83 1.99 1.50
N 1.28 -2.29 -0.93
H 2.18 0.30 -0.45
H 0.22 -3.14 0.62
H 1.52 2.12 -1.47
H -1.52 1.37 2.09
H -0.58 2.64 -1.58
H 2.09 -2.32 -0.32
H -1.35 -0.29 -1.56
C 1.32 -1.12 -1.79
H 2.23 -1.14 -2.39
H -0.78 1.54 -2.95
H -1.97 0.98 -0.52
H -1.39 2.49 0.72
H -1.76 -2.67 -0.48
N 0.30 1.25 0.95
C -1.07 0.60 -1.00
H 1.59 1.75 2.51
C -2.20 -1.41 2.13
C -1.23 -1.22 1.42
H 2.05 0.30 1.61
N 1.05 1.32 -1.88
C 1.25 0.18 -1.00
C 0.11 -2.36 -0.14

Frequencies (harmonic, cm-1): 53, 78, 108, 124, 134, 137, 185, 208, 243, 255, 264, 319, 368, 380, 396, 410, 413, 440, 457, 475, 476, 502, 535, 602, 620, 664, 694, 721, 736, 761, 819, 848, 894, 933, 964, 968, 994, 1016, 1043, 1073, 1074, 1082, 1116, 1121, 1135, 1152, 1170, 1181, 1188, 1209, 1231, 1247, 1265, 1291, 1299, 1314, 1324, 1350, 1355, 1380, 1387, 1401, 1446, 1468, 1471, 1476, 1491, 1495, 1503, 1509, 1512, 1523, 1530, 1536, 2168, 2990, 3008, 3050, 3058, 3072, 3078, 3081, 3086, 3088, 3099, 3127, 3129, 3133, 3149, 3467, 3550, 3564, 3795
Zero-point energy: 180.5 kcal/mol
Entropy at 298.15 K (vibrations below 60 cm^-1 counted as 60): 495.2 J/(mol K)
Rotational constants (GHz): 0.752, 0.710, 0.504

**C#CN1[C@@](N)(S(C)(=O)=O)[C@H]([Si](C)(C)CCC)[C@@H]2[C@@H](O)C[C@]21C, C15H28N2O3SSi**

50
C#CN1[C@@](N)(S(C)(=O)=O)[C@H]([Si](C)(C)CCC)[C@@H]2[C@@H](O)C[C@]21C C15H28N2O3SSi
H -1.09 -2.91 -4.59
C 0.38 1.55 1.79
H 1.48 -3.05 2.58
H -0.87 3.42 0.52
H -1.60 -2.19 -1.66
C -0.47 2.62 2.55
C 0.51 -0.66 0.97
C -1.37 -1.90 -2.69
H 1.23 3.16 0.59
H -1.48 1.70 -3.42
C 1.54 2.24 1.08
O -0.38 -3.08 0.45
H -2.45 1.11 -2.07
H 0.18 -0.86 -3.77
N 1.72 -1.06 0.31
C -1.30 2.71 1.23
H -2.25 -3.71 -3.52
H 2.40 0.89 -1.79
H -0.06 -3.71 3.17
H 2.00 1.58 0.35
H -2.19 -1.27 -3.03
H 0.76 -1.75 -2.40
C -0.06 -1.11 -2.73
C 1.53 1.41 -2.18
H -0.52 -3.82 -3.20
H 0.48 -2.10 3.72
H 2.42 -1.35 0.98
H 0.05 3.51 2.88
C 2.96 -0.22 3.44
C 1.94 -0.02 2.82
H 1.62 1.46 -3.26
Si -0.05 0.50 -1.78
H -1.45 2.55 -1.87
H -1.51 0.74 1.75
C -0.87 1.24 1.02
C -0.49 0.13 0.03
C -1.50 1.56 -2.33
N 0.78 0.18 2.17
O -1.72 -1.73 2.04
H -3.11 2.99 0.58
H 1.54 2.43 -1.80
H -1.09 2.20 3.33
H 2.29 2.50 1.82
H -1.37 -0.50 -0.11
H 1.52 -1.84 -0.31
O -2.66 2.97 1.44
C 0.48 -2.81 2.90
H 3.85 -0.38 4.00
S -0.44 -2.14 1.54
C -1.31 -3.16 -3.55

Frequencies (harmonic, cm-1): 32, 38, 52, 55, 81, 88, 97, 106, 120, 126, 142, 163, 178, 187, 194, 200, 207, 213, 220, 234, 241, 246, 254, 256, 271, 280, 290, 305, 315, 322, 340, 367, 377, 382, 422, 431, 445, 472, 481, 485, 528, 546, 589, 618, 647, 651, 670, 689, 693, 696, 711, 732, 755, 761, 786, 805, 816, 842, 858, 865, 866, 887, 917, 922, 946, 960, 966, 983, 1002, 1016, 1018, 1058, 1081, 1090, 1094, 1144, 1160, 1170, 1192, 1208, 1220, 1230, 1231, 1240, 1247, 1250, 1282, 1286, 1292, 1295, 1311, 1323, 1332, 1342, 1346, 1353, 1380, 1413, 1417, 1431, 1451, 1455, 1459, 1461, 1464, 1466, 1469, 1478, 1497, 1497, 1502, 1505, 1510, 1515, 1648, 2176, 2998, 3010, 3020, 3022, 3027, 3029, 3030, 3042, 3044, 3061, 3064, 3078, 3084, 3100, 3106, 3107, 3108, 3111, 3115, 3133, 3156, 3160, 3166, 3188, 3466, 3474, 3566, 3835
Zero-point energy: 262.6 kcal/mol
Entropy at 298.15 K (vibrations below 60 cm^-1 counted as 60): 718.8 J/(mol K)
Rotational constants (GHz): 0.286, 0.240, 0.182

**C#CN1[C@@H]2NCCC[C@@H]2[C@@H](S(C)(=O)=O)[C@@H]1SC, C11H18N2O2S2**

35
C#CN1[C@@H]2NCCC[C@@H]2[C@@H](S(C)(=O)=O)[C@@H]1SC C11H18N2O2S2
H -1.29 2.39 -2.78
H -3.05 2.17 -2.60
H -0.83 1.28 1.67
C -2.08 1.72 -2.43
N 0.14 -0.58 1.37
C 0.89 3.39 1.57
O -2.91 0.60 -0.23
C 1.65 -2.25 -1.45
H 1.46 -0.28 -2.35
H 1.98 -0.28 -0.67
H 2.01 -2.45 0.66
H 1.71 4.02 1.87
C -0.50 -1.38 0.29
H 0.36 1.59 -0.92
H 1.05 -2.75 -2.21
C 1.37 -2.90 -0.10
C -0.03 -1.01 2.63
N -0.05 -2.73 0.20
H -1.58 -1.39 0.45
C -0.14 -0.54 -0.93
C -0.01 0.84 1.10
H 2.70 -2.38 -1.71
H 0.07 3.49 2.27
H 0.54 3.68 0.58
C -0.31 0.89 -0.42
H -2.02 0.75 -2.89
C -0.17 -1.45 3.75
H -0.28 -1.82 4.74
H -0.33 -3.25 1.02
S 1.51 1.70 1.58
C 1.31 -0.77 -1.38
S -1.95 1.56 -0.67
O -1.96 2.89 -0.11
H -0.83 -0.79 -1.74
H 1.57 -3.97 -0.14

Frequencies (harmonic, cm-1): 35, 45, 63, 76, 99, 109, 115, 141, 167, 186, 188, 208, 236, 261, 273, 289, 314, 333, 351, 401, 426, 458, 488, 493, 515, 533, 557, 609, 661, 670, 684, 735, 748, 759, 805, 826, 840, 866, 902, 928, 959, 969, 974, 979, 991, 1002, 1021, 1074, 1082, 1086, 1135, 1147, 1178, 1197, 1208, 1214, 1229, 1247, 1259, 1290, 1299, 1310, 1349, 1351, 1354, 1362, 1365, 1374, 1376, 1385, 1405, 1448, 1461, 1464, 1474, 1483, 1486, 1496, 1511, 1518, 2187, 2989, 3021, 3033, 3040, 3049, 3059, 3063, 3071, 3079, 3088, 3095, 3098, 3140, 3151, 3167, 3179, 3472, 3549
Zero-point energy: 180.7 kcal/mol
Entropy at 298.15 K (vibrations below 60 cm^-1 counted as 60): 568.2 J/(mol K)
Rotational constants (GHz): 0.488, 0.357, 0.288

**C#CN1[C@@H]2NCCC[C@@H]2[C@H](S(C)(=O)=O)[C@@H]1SC, C11H18N2O2S2**

35
C#CN1[C@@H]2NCCC[C@@H]2[C@H](S(C)(=O)=O)[C@@H]1SC C11H18N2O2S2
C -2.12 1.57 1.22
H 3.30 0.44 1.94
C -0.86 0.82 -1.25
C 1.34 1.70 -1.74
H -1.17 2.75 -1.73
N -1.51 2.07 -1.06
H 1.91 -3.40 -0.04
C -0.21 -1.32 -0.55
H 1.90 1.24 1.21
H -1.82 -0.50 1.79
H -0.45 2.79 0.64
H 1.42 -0.91 -1.91
H -2.02 3.53 0.31
S 2.63 -0.70 0.02
O 0.39 -2.14 1.93
H -0.51 -1.89 -1.44
C -1.47 2.59 0.30
S -0.17 -2.61 0.70
H -1.04 0.51 -2.29
H -2.13 1.94 2.24
H -2.27 -0.66 -0.57
N 0.62 0.83 -1.02
C 2.32 0.28 1.50
H 1.68 -0.25 2.19
H 0.89 -4.65 0.73
C -1.29 -0.27 -0.28
C 0.92 -3.82 0.02
H 0.54 -4.15 -0.94
C 1.09 -0.54 -0.92
H -0.35 0.41 1.54
C -1.36 0.26 1.16
C 1.96 2.52 -2.38
O -1.50 -3.15 0.69
H -3.16 1.43 0.91
H 2.53 3.24 -2.91

Frequencies (harmonic, cm-1): 45, 83, 91, 97, 109, 138, 152, 168, 182, 198, 201, 221, 233, 248, 256, 298, 321, 356, 375, 406, 436, 450, 489, 504, 519, 535, 586, 597, 613, 665, 690, 731, 745, 756, 789, 809, 816, 871, 901, 920, 968, 973, 976, 988, 990, 998, 1027, 1066, 1083, 1089, 1131, 1156, 1180, 1204, 1206, 1213, 1248, 1262, 1283, 1298, 1311, 1320, 1335, 1345, 1351, 1352, 1366, 1372, 1373, 1387, 1411, 1446, 1457, 1467, 1472, 1486, 1494, 1504, 1512, 1519, 2184, 2982, 2990, 2991, 3042, 3051, 3054, 3057, 3074, 3094, 3095, 3097, 3126, 3144, 3164, 3171, 3175, 3470, 3542
Zero-point energy: 181.2 kcal/mol
Entropy at 298.15 K (vibrations below 60 cm^-1 counted as 60): 551.0 J/(mol K)
Rotational constants (GHz): 0.560, 0.370, 0.282

**C#CN1CC(C(=O)Nc2cccc(S)c2C)C1, C13H14N2OS**

31
C#CN1CC(C(=O)Nc2cccc(S)c2C)C1 C13H14N2OS
H 0.83 4.64 -1.17
C -2.47 -1.61 0.58
H -1.77 -2.01 3.11
H -0.72 3.17 0.08
N -1.20 -2.22 1.05
H 2.56 -0.97 -1.60
H -2.48 -1.36 -0.48
H -3.12 -0.15 2.16
H -0.23 -0.48 0.23
O -2.07 1.87 1.20
C -1.02 -3.55 1.06
H -0.33 -1.05 2.66
H -0.69 -5.80 1.05
C -1.60 0.77 1.02
C 2.33 1.67 -1.76
C 1.47 0.82 -1.07
H 4.18 2.13 -3.09
N -0.47 0.50 0.29
C 1.01 3.58 -1.14
H 2.78 3.69 -2.34
C 1.69 -0.67 -1.01
C -1.28 -1.44 2.31
H -3.33 -2.24 0.83
C -0.85 -4.75 1.06
C 0.13 2.76 -0.43
H 0.84 -1.22 -1.41
S 3.73 0.97 -2.60
H 1.86 -1.01 0.01
C 2.10 3.05 -1.80
C -2.25 -0.47 1.60
C 0.37 1.39 -0.40

Frequencies (harmonic, cm-1): 17, 44, 45, 72, 95, 115, 140, 155, 183, 183, 209, 250, 256, 264, 312, 317, 386, 418, 462, 472, 503, 510, 534, 543, 579, 582, 654, 667, 698, 717, 722, 755, 792, 804, 873, 885, 909, 916, 932, 953, 991, 1025, 1029, 1044, 1047, 1065, 1084, 1102, 1137, 1176, 1185, 1210, 1235, 1239, 1241, 1282, 1294, 1304, 1328, 1339, 1354, 1422, 1473, 1483, 1497, 1506, 1513, 1528, 1589, 1631, 1649, 1758, 2188, 2723, 3024, 3046, 3050, 3080, 3120, 3120, 3141, 3163, 3184, 3201, 3261, 3471, 3535
Zero-point energy: 152.9 kcal/mol
Entropy at 298.15 K (vibrations below 60 cm^-1 counted as 60): 548.2 J/(mol K)
Rotational constants (GHz): 0.687, 0.252, 0.190